Tautomers, calculated (gas phase, 298.15 K, ±0.7 kcal/mol)

tautomer A,tautomer B,ΔH (A to B) (kcal/mol),ΔG (A to B) (kcal/mol)
C#CCC(=O)c1cccc(C(N)=O)c1,C#CCC(=O)c1cccc(C(=N)O)c1,11.8,12.1
C#CCC(=O)c1cccc(C(N)=O)c1,C#CC=C(O)c1cccc(C(N)=O)c1,2.6,2.7
C#CCC(=O)c1cccc(C(N)=O)c1,C#CC=C(O)c1cccc(C(=N)O)c1,14.1,14.6
C#CCC(=O)c1cccc(CN)c1,C#CC=C(O)c1cccc(CN)c1,2.7,2.9
C#CCC(=O)c1cccc(CO)c1,C#CC=C(O)c1cccc(CO)c1,2.5,2.7
C#CCC(=O)c1cccc(N(C)C)c1,C#CC=C(O)c1cccc(N(C)C)c1,2.8,3.0
C#CCC(=O)c1cccc(NC(C)=O)c1,C#CCC(=O)c1cccc(N=C(C)O)c1,9.6,10.2
C#CCC(=O)c1cccc(NC(C)=O)c1,C#CC=C(O)c1cccc(N=C(C)O)c1,12.6,13.2
C#CCC(=O)c1cccc(NC(C)=O)c1,C#CC=C(O)c1cccc(NC(C)=O)c1,2.6,2.8
C#CCC(=O)c1cccc(NC(C)=O)c1,C#CCC(=O)c1cccc(NC(=C)O)c1,24.4,25.1
C#CCC(=O)c1cccc(OC(C)=O)c1,C#CC=C(O)c1cccc(OC(=C)O)c1,27.0,27.6
C#CCC(=O)c1cccc(OC(C)=O)c1,C#CCC(=O)c1cccc(OC(=C)O)c1,24.6,25.0
C#CCC(=O)c1cccc(OC(C)=O)c1,C#CC=C(O)c1cccc(OC(C)=O)c1,2.6,2.6
C#CCC(=O)c1cccc(OC)c1,C#CC=C(O)c1cccc(OC)c1,2.9,3.0
C#CCC(=O)c1cccc(S(C)(=O)=O)c1,C#CC=C(O)c1cccc(S(C)(=O)=O)c1,2.8,2.9